## Geometry and vibrations, computed (isolated molecules, Å, at the energy minimum)

### NC(=O)[C@@H]1SCO[C@H](Nc2nnsn2)[C@@H]1/C=C/n1ncnn1, C9H11N9O2S2

Harmonic vibrations (cm^-1): 17, 34, 42, 44, 54, 63, 76, 101, 106, 147, 170, 184, 206, 239, 248, 287, 321, 325, 336, 362, 385, 434, 461, 507, 539, 550, 565, 576, 633, 647, 690, 702, 712, 718, 720, 751, 764, 772, 815, 843, 851, 869, 875, 886, 900, 934, 965, 984, 993, 1017, 1022, 1040, 1080, 1109, 1123, 1137, 1155, 1177, 1202, 1212, 1225, 1240, 1275, 1286, 1292, 1312, 1322, 1336, 1339, 1368, 1375, 1400, 1409, 1431, 1437, 1487, 1495, 1500, 1603, 1635, 1725, 1749, 3050, 3057, 3068, 3123, 3144, 3198, 3227, 3296, 3480, 3600, 3737
Zero-point energy: 621.4 kJ/mol
Entropy at 298.15 K (vibrations below 60 cm^-1 counted as 60): 613.6 J/(mol K)
Rotational constants (GHz): 0.259, 0.169, 0.121

33
C9H11N9O2S2
O 1.0625 0.9778 1.9660
N 1.8417 2.9238 1.1543
N -2.3633 -2.7390 1.3006
H -1.3701 1.0852 -1.2482
H -2.0358 -0.9060 -0.3018
N 2.6483 -1.3304 -2.4096
H 0.0965 2.7200 -0.5908
H 1.2414 -0.3710 -0.4589
C 0.5425 -0.1280 -2.4131
H -0.0311 -0.5000 1.8047
N -0.7806 -2.6398 2.9733
C 0.4625 0.0281 -1.0950
O -2.6347 0.4587 1.0055
S -1.5805 2.9145 1.0398
H -3.1271 1.7973 2.4270
H 2.5371 2.9512 1.8787
N -0.7589 -0.9887 1.2951
C -0.6901 0.7472 -0.4639
S -1.6716 -3.9609 3.2597
C -1.5454 -0.2188 0.3825
C 0.9437 1.9150 1.1902
C 3.3448 -1.8085 -3.4279
H -0.1897 0.2221 -3.1245
N 2.7629 -1.5704 -4.6241
N 1.6138 -0.7910 -3.0403
C -1.2854 -2.1023 1.8771
H -1.4991 1.0974 2.6115
N -2.6890 -3.7954 1.9704
C -0.2102 2.0484 0.2124
H 1.6700 3.7555 0.6228
C -2.2409 1.4603 1.8975
N 1.6604 -0.9210 -4.3612
H 4.2754 -2.3314 -3.3101

### NC(=O)[C@@H]1c2cccnc2C[C@@H]1/C=N/O, C10H11N3O2

Harmonic vibrations (cm^-1): 31, 55, 81, 106, 149, 175, 217, 242, 302, 319, 360, 396, 402, 422, 458, 472, 516, 535, 544, 589, 611, 629, 702, 735, 748, 798, 844, 866, 921, 952, 962, 975, 979, 1005, 1017, 1030, 1064, 1093, 1120, 1129, 1173, 1204, 1222, 1243, 1260, 1278, 1287, 1289, 1316, 1341, 1351, 1396, 1450, 1460, 1485, 1500, 1624, 1636, 1647, 1700, 1758, 2999, 3044, 3096, 3113, 3115, 3177, 3204, 3231, 3573, 3700, 3841
Zero-point energy: 539.9 kJ/mol
Entropy at 298.15 K (vibrations below 60 cm^-1 counted as 60): 472.5 J/(mol K)
Rotational constants (GHz): 0.900, 0.477, 0.366

26
C10H11N3O2
C -1.9727 -1.0115 -1.0611
H 2.4166 -1.3178 1.2408
O 3.7738 1.1249 -0.6249
H 2.4417 -2.9249 0.6411
C -2.8874 -0.2642 -1.8000
C -1.1822 -0.3182 -0.1586
N 2.9324 0.8424 0.4584
H 1.4365 0.9917 -0.9448
N -2.2327 1.7864 -0.7167
O 0.1660 -2.8946 -0.2690
C -1.3598 1.0600 -0.0292
H -0.6211 -1.0747 1.7458
H 4.6413 1.1608 -0.2160
C 1.7131 0.8111 0.0928
C 0.6643 -2.0162 0.4094
C -0.1236 -0.7791 0.8135
H -1.8677 -2.0776 -1.1878
H -3.6892 1.6956 -2.1669
H -0.0411 2.5989 0.7508
N 1.9052 -2.1342 0.9542
H -3.5254 -0.7400 -2.5304
C -0.4339 1.6193 1.0158
C 0.6580 0.5330 1.1153
H 1.1298 0.5057 2.0961
H -0.9606 1.7151 1.9683
C -2.9814 1.1080 -1.5971

### NC(=O)[C@@H]1c2cccnc2C[C@H]1/C=N\O, C10H11N3O2

Harmonic vibrations (cm^-1): 46, 64, 99, 117, 155, 192, 221, 230, 277, 365, 381, 409, 425, 451, 470, 485, 505, 537, 607, 609, 617, 667, 711, 735, 746, 805, 842, 883, 893, 910, 918, 965, 977, 1007, 1046, 1062, 1074, 1118, 1123, 1128, 1179, 1187, 1229, 1246, 1257, 1280, 1296, 1331, 1334, 1350, 1356, 1400, 1404, 1462, 1487, 1500, 1625, 1635, 1658, 1713, 1747, 3010, 3028, 3098, 3121, 3158, 3177, 3203, 3218, 3552, 3698, 3844
Zero-point energy: 542.2 kJ/mol
Entropy at 298.15 K (vibrations below 60 cm^-1 counted as 60): 466.0 J/(mol K)
Rotational constants (GHz): 1.049, 0.452, 0.340

26
C10H11N3O2
N -1.1782 -1.6166 -2.2899
C -1.1790 0.6579 -1.2451
N -0.1804 3.4971 0.7700
H 1.8294 1.7629 1.1771
C 1.1341 -0.1304 1.7080
C -0.8488 -2.9048 -2.1238
H 0.7259 1.3701 -0.5666
C 0.0493 -2.5554 0.0813
H -1.0801 -3.5617 -2.9520
H -0.9980 1.1456 -2.2001
H 2.7943 0.8455 2.2848
C -0.8820 -0.8150 -1.2739
C -0.2486 1.1667 -0.1259
N 2.0110 0.8976 1.6584
C -0.2770 -1.2203 -0.0857
H -1.8020 2.3826 0.8955
C -0.2439 -3.4106 -0.9783
O 1.1571 3.4694 0.3125
H -2.2289 0.8186 -0.9819
H -0.0055 -4.4626 -0.9212
C -0.7760 2.3921 0.5426
H 0.5183 -2.9025 0.9904
O 1.3131 -1.1116 2.4091
H 1.4565 4.3572 0.5206
H -0.9477 -0.0335 1.5525
C -0.1130 -0.0383 0.8416